## Heats of reaction, computed (isolated molecules, 298.15 K, ±4 kJ/mol)

reaction	ΔH (kJ/mol)	Gibbs energy of reaction (kJ/mol)
C#CCC(C)=Cc1ccc([N+](=O)[O-])cc1 + nitric acid, O[N+](=O)[O-] = C#CCC(C)=Cc1ccc([N+](=O)[O-])cc1[N+](=O)[O-] + water, O	-104.2	-97.5
C#CCC(C)=Cc1ccc([N+](=O)[O-])cc1 + water, O = C#CCC(C)(O)Cc1ccc([N+](=O)[O-])cc1	-52.9	-2.2
C#CCC(C)=Cc1ccc([N+](=O)[O-])cc1 + hydrogen, [H][H] = C=CCC(C)=Cc1ccc([N+](=O)[O-])cc1	-171.1	-132.6
C#CCC(C)=Cc1ccc([N+](=O)[O-])cc1 + chlorine, ClCl = C#CCC(=Cc1ccc([N+](=O)[O-])cc1)CCl + hydrogen chloride, Cl	-114.3	-111.2
C#CCC(C)=Cc1ccc([N+](=O)[O-])cc1 + hydrogen chloride, Cl = C#CCC(C)C(Cl)c1ccc([N+](=O)[O-])cc1	-51.1	-4.0
C#CCC(C)=Cc1ccc([N+](=O)[O-])cc1 + methane, C = propyne, C#CC + CC(C)=Cc1ccc([N+](=O)[O-])cc1	6.5	-0.5
C#CCC(C)=Cc1ccc([N+](=O)[O-])cc1 + nitric acid, O[N+](=O)[O-] = C#CCC(C)=Cc1ccc([N+](=O)[O-])c([N+](=O)[O-])c1 + water, O	-81.3	-74.7
C#CCC(C)=Cc1ccc([N+](=O)[O-])cc1 + hydrogen, [H][H] = C#CCC(C)Cc1ccc([N+](=O)[O-])cc1	-116.4	-78.8
COCC(OC(C)=O)c1ccccc1 + chlorine, ClCl = COCC(OC(=O)CCl)c1ccccc1 + hydrogen chloride, Cl	-97.1	-92.9
COCC(OC(C)=O)c1ccccc1 + chlorine, ClCl = COCC(OC(C)=O)c1cccc(Cl)c1 + hydrogen chloride, Cl	-122.5	-119.6
COCC(OC(C)=O)c1ccccc1 + methane, C = ethane, CC + COCC(OC=O)c1ccccc1	42.8	41.6
COCC(OC(C)=O)c1ccccc1 + nitric acid, O[N+](=O)[O-] = COCC(OC(C)=O)c1cccc([N+](=O)[O-])c1 + water, O	-126.5	-119.5
COCC(OC(C)=O)c1ccccc1 + water, O = acetic acid, CC(=O)O + COCC(O)c1ccccc1	5.5	-1.7
COCC(OC(C)=O)c1ccccc1 + chlorine, ClCl = COCC(OC(C)=O)c1ccc(Cl)cc1 + hydrogen chloride, Cl	-122.6	-119.9
COCC(OC(C)=O)c1ccccc1 + nitric acid, O[N+](=O)[O-] = COCC(OC(C)=O)c1ccccc1[N+](=O)[O-] + water, O	-116.3	-108.1
COCC(OC(C)=O)c1ccccc1 + chlorine, ClCl = COC(Cl)C(OC(C)=O)c1ccccc1 + hydrogen chloride, Cl	-137.3	-135.7
N=CCc1ccc([N+](=O)[O-])cc1 + methane, C = CC=N + Cc1ccc([N+](=O)[O-])cc1	9.0	-1.6
N=CCc1ccc([N+](=O)[O-])cc1 + nitric acid, O[N+](=O)[O-] = N=CCc1ccc([N+](=O)[O-])c([N+](=O)[O-])c1 + water, O	-79.5	-72.9
N=CCc1ccc([N+](=O)[O-])cc1 + nitric acid, O[N+](=O)[O-] = N=CCc1ccc([N+](=O)[O-])cc1[N+](=O)[O-] + water, O	-107.0	-99.4
N=CCc1ccc([N+](=O)[O-])cc1 + methane, C = C=N + CCc1ccc([N+](=O)[O-])cc1	32.1	25.2
N=CCc1ccc([N+](=O)[O-])cc1 + chlorine, ClCl = N=CCc1ccc([N+](=O)[O-])c(Cl)c1 + hydrogen chloride, Cl	-92.6	-90.3
N=CCc1ccc([N+](=O)[O-])cc1 + hydrogen, [H][H] = NCCc1ccc([N+](=O)[O-])cc1	-98.8	-61.5
N=CCc1ccc([N+](=O)[O-])cc1 + chlorine, ClCl = N=CC(Cl)c1ccc([N+](=O)[O-])cc1 + hydrogen chloride, Cl	-113.5	-110.1
N=CCc1ccc([N+](=O)[O-])cc1 + chlorine, ClCl = N=CCc1ccc([N+](=O)[O-])cc1Cl + hydrogen chloride, Cl	-118.3	-115.0
CS(=O)(=O)c1ccc(CN)cc1 + methane, C = methylamine, CN + Cc1ccc(S(C)(=O)=O)cc1	16.6	6.2
CS(=O)(=O)c1ccc(CN)cc1 + chlorine, ClCl = CS(=O)(=O)c1ccc(C(N)Cl)cc1 + hydrogen chloride, Cl	-138.9	-134.4
CS(=O)(=O)c1ccc(CN)cc1 + nitric acid, O[N+](=O)[O-] = CS(=O)(=O)c1ccc(CN)cc1[N+](=O)[O-] + water, O	-97.1	-89.6
CS(=O)(=O)c1ccc(CN)cc1 + chlorine, ClCl = CS(=O)(=O)c1ccc(CN)c(Cl)c1 + hydrogen chloride, Cl	-120.9	-116.9
CS(=O)(=O)c1ccc(CN)cc1 + chlorine, ClCl = CS(=O)(=O)c1ccc(CN)cc1Cl + hydrogen chloride, Cl	-108.4	-104.5
CS(=O)(=O)c1ccc(CN)cc1 + nitric acid, O[N+](=O)[O-] = CS(=O)(=O)c1ccc(CN)c([N+](=O)[O-])c1 + water, O	-110.5	-102.6
CS(=O)(=O)c1ccc(CN)cc1 + chlorine, ClCl = NCc1ccc(S(=O)(=O)CCl)cc1 + hydrogen chloride, Cl	-97.5	-94.5